Reaction energies (calculated, isolated molecules, 298.15 K, machine-learned potential, ±3 kJ/mol):

reaction: type; reaction enthalpy (kJ/mol)
- O=C1CCCN1CO + chlorine (ClCl) -> O=C1CC(Cl)CN1CO + hydrogen chloride (Cl): chlorination of a saturated carbon; -121
- O=C1CCCN1CO -> O=CN1CCCC1=O + hydrogen ([H][H]): loss of hydrogen from the alcohol; 37
- O=C1CCCN1CO + chlorine (ClCl) -> O=C1CCC(Cl)N1CO + hydrogen chloride (Cl): chlorination of a saturated carbon; -136
- C=CCN(C)C(=O)CO + bromine (BrBr) -> CN(CC(Br)CBr)C(=O)CO: addition of bromine to the C=C bond; -121
- C=CCN(C)C(=O)CO + methane (C) -> propene (C=CC) + CN(C)C(=O)CO: exchange of groups with methane; 17
- C=CCN(C)C(=O)CO + hydrogen chloride (Cl) -> CC(Cl)CN(C)C(=O)CO: addition of hydrogen chloride to the C=C bond; -77
- C=CCN(C)C(=O)CO + water (O) -> CC(O)CN(C)C(=O)CO: addition of water to the C=C bond; -57
- C=CCN(C)C(=O)CO + chlorine (ClCl) -> C=CCN(CCl)C(=O)CO + hydrogen chloride (Cl): chlorination of a saturated carbon; -125
- C=CCN(C)C(=O)CO -> C=CCN(C)C(=O)C=O + hydrogen ([H][H]): loss of hydrogen from the alcohol; 103
- C=CCN(C)C(=O)CO + hydrogen ([H][H]) -> CCCN(C)C(=O)CO: hydrogenation of the C=C bond; -127
- C=CCN(C)C(=O)CO + hydrogen bromide (Br) -> CC(Br)CN(C)C(=O)CO: addition of hydrogen bromide to the C=C bond; -84
- NCOC(=O)C(O)C=O + methane (C) -> CC(O)C=O + NCOC=O: exchange of groups with methane; 20
- NCOC(=O)C(O)C=O + methane (C) -> CC(=O)OCN + O=CCO: exchange of groups with methane; 6
- NCOC(=O)C(O)C=O + water (O) -> NCO + O=CC(O)C(=O)O: hydrolysis of the C(=O)-O bond; 11
- NCOC(=O)C(O)C=O + methanol (CO) -> COC(O)C(O)C(=O)OCN: addition of methanol to the carbonyl group; -65
- NCOC(=O)C(O)C=O + chlorine (ClCl) -> NCOC(=O)C(O)(Cl)C=O + hydrogen chloride (Cl): chlorination of a saturated carbon; -122
- NCOC(=O)C(O)C=O + hydrogen peroxide (OO) -> NCOC(=O)C(O)C(=O)O + water (O): oxidation of the C(=O)-H group with hydrogen peroxide; -368
- NCOC(=O)C(O)C=O + hydrogen ([H][H]) -> NCOC(=O)C(O)CO: hydrogenation of the C=O bond; -94
- NCOC(=O)C(O)C=O -> NCOC(=O)C(=O)C=O + hydrogen ([H][H]): loss of hydrogen from the alcohol; 116
- OB(O)C1CN=NN1 + chlorine (ClCl) -> OB(O)C1(Cl)CN=NN1 + hydrogen chloride (Cl): chlorination of a saturated carbon; -121
- OB(O)C1CN=NN1 + chlorine (ClCl) -> OB(O)C1NN=NC1Cl + hydrogen chloride (Cl): chlorination of a saturated carbon; -121